## Reaction enthalpies from bond strengths, computed (gas phase, 298.15 K, bond dissociation enthalpies in kJ/mol, machine-learned potential, ±3 kJ/mol)

CC(=O)c1ccc2c(C#N)c[nH]c2c1 + O (water) → CC(=O)c1ccc2c(O)c[nH]c2c1 + C#N (hydrogen cyanide)
Broken: C-C in CC(=O)c1ccc2c(C#N)c[nH]c2c1 596.2, O-H in O (water) 496.4
Formed: C-O in CC(=O)c1ccc2c(O)c[nH]c2c1 471.9, C-H in C#N (hydrogen cyanide) 528.3
ΔH = 1092.6 - 1000.2 = 92.4 kJ/mol

CC(=O)c1ccc2c(C(C)=O)c[nH]c2c1 + S (hydrogen sulfide) → CS (methanethiol) + CC(=O)c1c[nH]c2cc(C=O)ccc12
Broken: C-C in CC(=O)c1ccc2c(C(C)=O)c[nH]c2c1 356.3, S-H in S (hydrogen sulfide) 380.5
Formed: C-S in CS (methanethiol) 311.1, C-H in CC(=O)c1c[nH]c2cc(C=O)ccc12 381.7
ΔH = 736.8 - 692.8 = 44.0 kJ/mol

CC(=O)c1ccc2c(C3CC3)c[nH]c2c1 + OO (hydrogen peroxide) → Oc1ccc2c(C3CC3)c[nH]c2c1 + CC(=O)O (acetic acid)
Broken: C-C in CC(=O)c1ccc2c(C3CC3)c[nH]c2c1 416.1, O-O in OO (hydrogen peroxide) 209.5
Formed: C-O in Oc1ccc2c(C3CC3)c[nH]c2c1 463.8, C-O in CC(=O)O (acetic acid) 457.5
ΔH = 625.6 - 921.3 = -295.7 kJ/mol